Calculated positions (Å), relaxed molecules. Atoms in the order of the SMILES, hydrogens last

CO/C(CCF)=N/CCc1ccccc1:

C3=N7 E: O2 and C8 on opposite sides

31
CO/C(CCF)=N/CCc1ccccc1
C -2.160 2.793 0.513
O -0.983 2.308 1.153
C -0.887 0.961 1.263
C 0.398 0.613 1.961
C 1.596 1.157 1.209
F 2.752 0.734 1.856
N -1.808 0.223 0.808
C -1.726 -1.219 0.878
C -1.456 -1.803 -0.511
C -0.111 -1.407 -1.052
C 1.049 -2.043 -0.607
C 2.299 -1.670 -1.086
C 2.408 -0.649 -2.026
C 1.262 -0.002 -2.472
C 0.013 -0.376 -1.984
H -2.075 3.874 0.535
H -3.048 2.463 1.046
H -2.216 2.431 -0.512
H 0.378 1.046 2.962
H 0.510 -0.463 2.054
H 1.629 0.774 0.189
H 1.600 2.244 1.198
H -2.692 -1.585 1.226
H -0.969 -1.587 1.576
H -1.520 -2.892 -0.444
H -2.241 -1.466 -1.189
H 0.970 -2.846 0.117
H 3.186 -2.173 -0.729
H 3.379 -0.360 -2.403
H 1.339 0.795 -3.199
H -0.877 0.132 -2.330

COC(=O)COC(=O)OCc1ccncc1:

27
COC(=O)COC(=O)OCc1ccncc1
C 1.190 -1.393 -1.775
O 1.376 -1.264 -0.358
C 1.419 -2.418 0.305
O 1.398 -3.509 -0.199
C 1.522 -2.227 1.806
O 1.345 -0.878 2.218
C 0.114 -0.416 1.982
O -0.829 -1.080 1.643
O 0.117 0.899 2.189
C -1.081 1.557 1.733
C -1.083 1.636 0.233
C -0.170 2.450 -0.429
C -0.161 2.459 -1.818
N -0.987 1.723 -2.569
C -1.864 0.951 -1.922
C -1.949 0.869 -0.536
H 0.285 -1.962 -1.977
H 1.097 -0.380 -2.149
H 2.042 -1.900 -2.220
H 0.792 -2.884 2.272
H 2.522 -2.503 2.125
H -1.954 1.024 2.103
H -1.028 2.544 2.182
H 0.532 3.060 0.124
H 0.541 3.082 -2.354
H -2.525 0.362 -2.543
H -2.659 0.203 -0.069

O[C@H](/C=C/Br)C1CCC1:

C2 [C@H]: H11, C3, C6 anticlockwise seen from O1
C3=C4 E: C2 and Br5 on opposite sides

20
O[C@H](/C=C/Br)C1CCC1
O 0.965 2.095 -0.096
C 0.111 1.033 0.318
C 0.207 0.820 1.798
C -0.853 0.900 2.594
Br -0.761 0.619 4.455
C 0.544 -0.196 -0.444
C -0.348 -1.452 -0.356
C -0.067 -1.696 -1.856
C 0.347 -0.212 -1.973
H 0.728 2.880 0.404
H -0.929 1.259 0.052
H 1.189 0.598 2.201
H -1.850 1.126 2.246
H 1.579 -0.430 -0.187
H -0.074 -2.226 0.357
H -1.390 -1.172 -0.190
H 0.788 -2.356 -1.993
H -0.889 -2.047 -2.475
H -0.497 0.417 -2.258
H 1.201 0.038 -2.596

OC[C@H]1C=C(S)C1:

15
OC[C@H]1C=C(S)C1
O -2.130 -0.399 -0.007
C -1.524 0.647 -0.745
C -0.012 0.659 -0.614
C 0.541 0.638 0.800
C 1.143 -0.552 0.631
S 2.140 -1.624 1.570
C 0.698 -0.721 -0.805
H -1.733 -0.402 0.869
H -1.809 0.484 -1.784
H -1.922 1.619 -0.436
H 0.399 1.448 -1.247
H 0.489 1.334 1.626
H 2.198 -0.855 2.664
H 1.504 -0.726 -1.536
H 0.018 -1.551 -0.984

O=[N+]([O-])/C=C/C=C\C=C\CCO:

C4=C5 E: N2 and C6 on opposite sides
C6=C7 Z: C5 and C8 on the same side
C8=C9 E: C7 and C10 on opposite sides

23
O=[N+]([O-])/C=C/C=C\C=C\CCO
O 1.182 -2.872 -5.148
N 0.687 -2.469 -4.101
O -0.444 -2.732 -3.716
C 1.534 -1.622 -3.286
C 1.090 -1.134 -2.124
C 1.897 -0.287 -1.280
C 1.492 0.225 -0.097
C 0.206 0.024 0.536
C -0.109 0.591 1.711
C -1.427 0.429 2.395
C -2.125 1.760 2.614
O -1.302 2.533 3.478
H 2.503 -1.461 -3.727
H 0.084 -1.399 -1.830
H 2.893 -0.051 -1.633
H 2.189 0.854 0.445
H -0.526 -0.607 0.045
H 0.617 1.226 2.206
H -2.077 -0.223 1.811
H -1.281 -0.033 3.374
H -2.264 2.268 1.656
H -3.107 1.591 3.063
H -1.711 3.390 3.607

N[C@@H]1C=C[C@H](c2ccco2)C=C1:

C5 [C@H]: H18, C6, C11 anticlockwise seen from C4

23
N[C@@H]1C=C[C@H](c2ccco2)C=C1
N 1.157 1.298 -2.764
C 1.323 -0.038 -2.170
C -0.024 -0.686 -2.097
C -0.577 -1.130 -0.970
C 0.090 -1.056 0.376
C -0.765 -0.317 1.355
C -1.400 -0.682 2.497
C -2.068 0.490 2.983
C -1.784 1.472 2.096
O -0.991 1.002 1.097
C 1.464 -0.451 0.298
C 2.010 -0.013 -0.835
H 2.061 1.738 -2.886
H 0.635 1.878 -2.117
H 1.942 -0.603 -2.874
H -0.569 -0.748 -3.031
H -1.570 -1.562 -0.988
H 0.177 -2.070 0.781
H -1.392 -1.664 2.936
H -2.675 0.584 3.865
H -2.054 2.509 2.033
H 2.005 -0.366 1.232
H 3.004 0.420 -0.815